# Bonds broken and formed (calculated, gas phase, 298.15 K, bond dissociation enthalpies in kcal/mol, machine-learned potential, ±0.5 kcal/mol)

COC(=O)c1nc(CN)c[nH]1 + O -> NCc1c[nH]c(O)n1 + COC=O
Broken: C-C in COC(=O)c1nc(CN)c[nH]1 111.9, O-H in O 118.6
Formed: C-O in NCc1c[nH]c(O)n1 119.1, C-H in COC=O 99.4
ΔH = 230.5 - 218.5 = 12.0 kcal/mol

CCNc1cccc(C(C)C)c1 + Cl -> CCl + CNc1cccc(C(C)C)c1
Broken: C-C in CCNc1cccc(C(C)C)c1 81.2, Cl-H in Cl 103.0
Formed: C-Cl in CCl 83.6, C-H in CNc1cccc(C(C)C)c1 91.4
ΔH = 184.2 - 175.0 = 9.2 kcal/mol

CC(C=O)OC(F)(F)F + N -> NC(C=O)OC(F)(F)F + C
Broken: C-C in CC(C=O)OC(F)(F)F 81.2, N-H in N 107.2
Formed: C-N in NC(C=O)OC(F)(F)F 79.5, C-H in C 104.7
ΔH = 188.4 - 184.2 = 4.2 kcal/mol